# Reaction enthalpies from bond strengths, calculated (gas phase, 298.15 K, bond dissociation enthalpies in kcal/mol, from a machine-learned potential, ±0.6 kcal/mol)

NC(=O)c1cc(C(F)(F)F)[nH]n1 + hydrogen sulfide, S → NS + O=Cc1cc(C(F)(F)F)[nH]n1; broken N-C in NC(=O)c1cc(C(F)(F)F)[nH]n1 103.0, S-H in hydrogen sulfide, S 90.9; formed N-S in NS 66.6, C-H in O=Cc1cc(C(F)(F)F)[nH]n1 92.5; ΔH 193.9 - 159.1 = 34.8 kcal/mol